# Computed reaction energies (gas phase, 298.15 K, from a machine-learned potential, ±0.6 kcal/mol)

| reaction | type | ΔH (kcal/mol) | Gibbs energy of reaction (kcal/mol) |
| --- | --- | --- | --- |
| NC=CC=CC=CCl + methane, C ⇌ vinyl chloride, C=CCl + CC=CC=CN | exchange of groups with methane | 10.6 | 8.5 |
| NC=CC=CC=CCl + bromine, BrBr ⇌ NC=CC=CC(Br)C(Cl)Br | addition of bromine to the C=C bond | -20.1 | -8.6 |
| NC=CC=CC=CCl + hydrogen, [H][H] ⇌ NCCC=CC=CCl | hydrogenation of the C=C bond | -18.2 | -9.5 |
| NC=CC=CC=CCl + ethylene, C=C ⇌ NC1C=CC(C=CCl)CC1 | Diels-Alder reaction with ethylene | -28.9 | -14.8 |
| NC=CC=CC=CCl + ethylene, C=C ⇌ NC=CC1C=CC(Cl)CC1 | Diels-Alder reaction with ethylene | -34.3 | -19.7 |
| NC=CC=CC=CCl + water, O ⇌ NC=CC(O)CC=CCl | addition of water to the C=C bond | -1.2 | 9.9 |
| NC=CC=CC=CCl + hydrogen chloride, Cl ⇌ NC=CC=CCC(Cl)Cl | addition of hydrogen chloride to the C=C bond | -7.7 | 2.9 |
| NC=CC=CC=CCl + hydrogen bromide, Br ⇌ NC=CC(Br)CC=CCl | addition of hydrogen bromide to the C=C bond | -8.2 | 2.6 |
| C#CCC=CC=CC=O + 1,3-butadiene, C=CC=C ⇌ C#CCC1CC=CCC1C=CC=O | Diels-Alder reaction with 1,3-butadiene | -36.3 | -21.2 |
| C#CCC=CC=CC=O + methanol, CO ⇌ C#CCC=CC=CC(O)OC | addition of methanol to the carbonyl group | -6.6 | 6.0 |
| C#CCC=CC=CC=O + chlorine, ClCl ⇌ C#CC(Cl)C=CC=CC=O + hydrogen chloride, Cl | chlorination of a saturated carbon | -25.1 | -24.5 |
| C#CCC=CC=CC=O + hydrogen, [H][H] ⇌ C#CCC=CC=CCO | hydrogenation of the C=O bond | -13.2 | -4.8 |
| C#CCC=CC=CC=O + bromine, BrBr ⇌ C#CCC=CC(Br)C(Br)C=O | addition of bromine to the C=C bond | -18.6 | -7.1 |
| C#CCC=CC=CC=O + water, O ⇌ C#CCCC(O)C=CC=O | addition of water to the C=C bond | -4.5 | 6.7 |
| C#CCC=CC=CC=O + water, O ⇌ C#CCC=CC(O)CC=O | addition of water to the C=C bond | -3.1 | 8.4 |
| C#CCC=CC=CC=O + hydrogen bromide, Br ⇌ C#CCCC(Br)C=CC=O | addition of hydrogen bromide to the C=C bond | -12.6 | -1.6 |